Calculated proton affinities (isolated molecules, 298.15 K, machine-learned potential, ±0.5 kcal/mol):

OCCCC(Cl)Cl

ion formed: atom; proton affinity (kcal/mol)
- [OH2+]CCCC(Cl)Cl: O; 194.7

COCOCCC#N

- C[OH+]COCCC#N: O; 200.2
- COCOCCC#[NH+]: N; 193.5
- COC[OH+]CCC#N: O; 189.2

C=CC(=C)N(C)C

- C=CC(=C)[NH+](C)C: N; 222.4

FC(F)c1ncn[nH]1

- FC(F)c1[nH]nc[nH+]1: N; 205.1
- FC(F)c1nc[nH+][nH]1: N; 195.7

CCCCCCSC

- CCCCCC[SH+]C: S; 204.3

Nc1ccc([N+](=O)[O-])s1

- [NH3+]c1ccc([N+](=O)[O-])s1: N; 192.7

CSC(C)C=O

- C[SH+]C(C)C=O: S; 198.4

BrC1C=N1

- BrC1C=[NH+]1: N; 185.0

O=C(CC(F)(F)F)NO

- ONC(=[OH+])CC(F)(F)F: O; 197.5

CC(O)CCC(F)(F)F

- CC([OH2+])CCC(F)(F)F: O; 190.9

O=CC1COOC1

- [OH+]=CC1COOC1: O; 189.3
- O=CC1CO[OH+]C1: O; 187.4